Calculated positions (bohr) and forces (hartree/bohr, ±0.00018), distorted molecules. Atoms in the order of the SMILES, hydrogens last

# O=C(C[SiH3])OC(=O)C[C@@H]1CO1

Energy above the relaxed shape: 0.0406 hartree

21
positions, forces
O -1.528 2.110 2.057 -0.0071 -0.0177 -0.0003
C -1.334 1.884 -0.192 0.0479 0.0813 -0.0053
C 0.571 3.746 -1.769 -0.0394 -0.0407 0.0129
Si 2.643 5.727 0.418 -0.0237 -0.0384 0.0108
O -2.826 0.522 -1.702 0.0170 0.0081 -0.0149
C -3.920 -1.532 -0.761 -0.0547 -0.0507 0.0264
O -6.090 -1.964 -1.362 0.0247 -0.0006 0.0030
C -2.372 -3.280 1.067 0.0037 -0.0043 -0.0542
C 0.011 -4.170 -0.397 0.0048 0.0407 0.0424
C 2.444 -4.137 0.971 -0.0274 -0.0226 0.0092
O 1.909 -2.106 -0.532 -0.0048 0.0036 -0.0294
H 1.520 2.316 -2.948 0.0067 0.0129 0.0000
H -0.687 4.864 -3.026 0.0091 -0.0049 0.0067
H 0.983 7.459 1.869 0.0057 -0.0022 -0.0002
H 4.205 7.029 -1.294 0.0203 0.0170 -0.0125
H 4.081 3.828 2.037 -0.0060 0.0157 -0.0066
H -3.405 -5.027 1.440 -0.0093 0.0106 0.0030
H -2.023 -2.141 2.719 0.0101 -0.0050 0.0063
H -0.143 -5.290 -2.096 -0.0035 0.0018 -0.0003
H 3.680 -5.577 0.470 0.0329 -0.0148 -0.0226
H 2.538 -3.850 2.933 -0.0071 0.0102 0.0257

# CP(C)/C=C/C=N/CC#N

Energy above the relaxed shape: 0.2524 hartree

21
positions, forces
C 3.419 -0.214 -4.880 -0.2400 0.0389 0.2205
P 4.082 2.242 -2.111 -0.0720 0.0187 -0.0575
C 6.324 0.588 -0.458 0.0942 0.1362 -0.0891
C 1.186 1.988 0.121 0.1405 0.0221 -0.0814
C -0.719 0.695 -0.355 -0.0430 -0.0612 -0.1358
C -2.469 0.281 1.372 -0.1308 0.0163 0.1210
N -4.770 -0.432 0.878 -0.0074 -0.0375 0.0162
C -6.518 -0.982 3.097 0.0285 0.0452 0.0172
C -7.444 -3.612 3.465 0.0467 0.0055 0.0216
N -7.549 -5.473 4.626 -0.0133 -0.0045 -0.0116
H 1.155 0.833 -5.859 0.0603 -0.0367 0.0341
H 4.306 0.302 -6.145 0.1776 0.0641 -0.2254
H 3.010 -1.910 -4.022 0.0003 -0.0439 -0.0002
H 6.617 1.834 1.004 0.0229 0.0111 0.0467
H 6.019 -1.115 -0.269 -0.0292 -0.1717 0.0369
H 8.096 0.765 -2.024 -0.0402 -0.0042 0.0493
H 1.774 2.626 1.777 0.0117 0.0303 0.0791
H -1.162 -0.117 -2.356 0.0117 0.0147 0.0375
H -2.214 1.226 3.360 0.0068 -0.0258 -0.0259
H -5.584 0.003 5.010 -0.0239 -0.0378 -0.0422
H -8.321 -0.058 2.904 -0.0014 0.0203 -0.0109

# CS(=O)(=O)C/C=C/CC#N

Energy above the relaxed shape: 0.1060 hartree

19
positions, forces
C 1.938 3.715 1.718 -0.0387 0.0324 -0.0149
S 4.269 1.650 0.496 -0.0505 0.0929 -0.1529
O 5.935 3.350 -1.091 -0.0233 -0.0514 0.0548
O 4.813 -0.214 2.214 0.0452 -0.0559 0.0708
C 2.320 -0.183 -2.067 0.0012 0.1041 -0.0196
C 0.509 -1.838 -0.921 -0.0455 -0.0029 -0.0140
C -2.045 -1.582 -1.261 0.0587 0.0149 -0.0115
C -3.876 -3.256 -0.112 -0.0162 -0.0449 0.0359
C -5.729 -1.807 1.397 0.2694 -0.2037 -0.2045
N -7.055 -0.827 2.462 -0.2628 0.1967 0.2096
H 2.777 4.811 3.291 -0.0020 -0.0008 -0.0141
H 1.056 5.065 0.016 0.0316 -0.0366 0.0484
H 0.315 2.654 2.569 0.0165 0.0032 -0.0109
H 1.284 1.505 -3.354 0.0297 -0.0457 0.0355
H 3.937 -0.790 -3.141 0.0008 -0.0164 -0.0056
H 1.293 -3.304 0.181 0.0016 -0.0176 0.0144
H -2.691 -0.023 -2.456 -0.0008 -0.0060 0.0043
H -5.081 -4.260 -1.466 0.0076 0.0003 -0.0039
H -2.888 -4.861 1.104 -0.0225 0.0376 -0.0219

# COc1ccc([C@@H](F)CCO)cc1

Energy above the relaxed shape: 0.0138 hartree

26
positions, forces
C 8.085 3.729 -0.670 0.0327 0.0093 -0.0146
O 6.285 4.001 1.137 -0.0885 -0.0483 0.0103
C 4.099 2.265 0.706 0.0313 0.0307 0.0140
C 3.923 0.562 -1.284 0.0062 0.0053 0.0015
C 1.786 -0.972 -1.482 -0.0004 0.0007 0.0010
C -0.172 -0.812 0.251 0.0009 0.0006 0.0005
C -2.486 -2.413 -0.031 -0.0006 -0.0012 0.0002
F -2.905 -3.740 2.247 0.0005 0.0008 -0.0007
C -4.855 -0.929 -0.650 0.0001 0.0005 0.0003
C -7.217 -2.560 -0.804 -0.0004 -0.0003 -0.0001
O -8.150 -3.291 1.591 0.0008 -0.0001 0.0004
C 0.037 0.908 2.246 -0.0008 -0.0005 -0.0003
C 2.147 2.424 2.483 0.0087 0.0047 -0.0009
H 9.461 5.118 -0.058 0.0102 -0.0005 -0.0089
H 7.428 4.201 -2.567 -0.0009 0.0001 -0.0015
H 8.957 1.860 -0.690 0.0003 -0.0016 -0.0001
H 5.411 0.391 -2.666 0.0003 0.0000 -0.0003
H 1.668 -2.313 -3.021 0.0002 -0.0001 -0.0003
H -2.167 -3.861 -1.466 0.0000 0.0000 0.0002
H -5.133 0.554 0.757 0.0000 -0.0001 -0.0001
H -4.533 -0.006 -2.468 0.0000 0.0001 -0.0001
H -6.842 -4.220 -1.985 0.0000 0.0001 0.0000
H -8.736 -1.497 -1.694 0.0003 0.0000 -0.0001
H -6.767 -4.029 2.507 -0.0006 0.0001 -0.0004
H -1.457 1.036 3.635 0.0001 0.0000 0.0000
H 2.336 3.751 4.024 -0.0003 -0.0002 0.0000